## Interaction energies of ammonium ([NH4+]) and uracil (O=c1cc[nH]c(=O)[nH]1), H···O (calculated, isolated molecules, molecules kept rigid in the shapes that they have in contact, zero with the same shapes far apart, ±0.4 kJ/mol)

| distance (Å) | interaction energy (kJ/mol) |
| --- | --- |
| 1.11 | -61.7 |
| 1.31 | -124.6 |
| 1.51 | -137.5 |
| 1.71 | -130.8 |
| 1.91 | -117.4 |
| 2.21 | -95.8 |
| 2.51 | -77.4 |
| 3.01 | -55.7 |
| 3.51 | -41.7 |
| 4.51 | -25.6 |
| 5.51 | -17.2 |
| 7.51 | -9.4 |